Conformers (computed, isolated molecules, atoms numbered as in the SMILES, hydrogens last, ±0.1 kcal/mol)

O=[N+]([O-])[C@H](Br)Cc1ccc(Cl)cc1

conformer: shape | ΔE (kcal/mol)
- 1: O1-N2-C4-Br5 75°; N2-C4-C6-C7 -63°; C4-C6-C7-C8 -84° | 0.00
- 2: O1-N2-C4-Br5 -109°; N2-C4-C6-C7 -173°; C4-C6-C7-C8 -100° | 0.99
- 3: O1-N2-C4-Br5 -165°; N2-C4-C6-C7 60°; C4-C6-C7-C8 95° | 1.36

O=[N+]([O-])C[C@H](Br)OC(F)(F)F

- 1: O1-N2-C4-C5 40°; N2-C4-C5-Br6 -174°; C4-C5-O7-C8 -150°; C5-O7-C8-F9 -179° | 0.00
- 2: O1-N2-C4-C5 138°; N2-C4-C5-Br6 -65°; C4-C5-O7-C8 -144°; C5-O7-C8-F9 63° | 1.16
- 3: O1-N2-C4-C5 -46°; N2-C4-C5-Br6 -65°; C4-C5-O7-C8 44°; C5-O7-C8-F9 166° | 3.83
- 4: O1-N2-C4-C5 -42°; N2-C4-C5-Br6 -72°; C4-C5-O7-C8 70°; C5-O7-C8-F9 82° | 4.11
- 5: O1-N2-C4-C5 -99°; N2-C4-C5-Br6 61°; C4-C5-O7-C8 -142°; C5-O7-C8-F9 -179° | 4.14

O=[N+]([O-])c1ccc([C@H](Br)CBr)cc1

- 1: O1-N2-C4-C5 1°; C6-C7-C8-Br9 67°; C7-C8-C10-Br11 -63° | 0.00
- 2: O1-N2-C4-C5 1°; C6-C7-C8-Br9 -123°; C7-C8-C10-Br11 -171° | 1.86
- 3: O1-N2-C4-C5 1°; C6-C7-C8-Br9 -142°; C7-C8-C10-Br11 62° | 2.49
- 4: O1-N2-C4-C5 179°; C6-C7-C8-Br9 -59°; C7-C8-C10-Br11 69° | 3.82

O=[N+]([O-])c1ccc([C@H](Br)CS)cc1

- 1: O1-N2-C4-C5 2°; C6-C7-C8-Br9 -114°; C7-C8-C10-S11 -65°; C8-C10-S11-H19 67° | 0.00
- 2: O1-N2-C4-C5 -179°; C6-C7-C8-Br9 -118°; C7-C8-C10-S11 -63°; C8-C10-S11-H19 -74° | 0.90
- 3: O1-N2-C4-C5 1°; C6-C7-C8-Br9 -121°; C7-C8-C10-S11 -169°; C8-C10-S11-H19 -64° | 0.95
- 4: O1-N2-C4-C5 -178°; C6-C7-C8-Br9 44°; C7-C8-C10-S11 63°; C8-C10-S11-H19 70° | 1.87